Bond dissociation enthalpies (calculated, isolated molecules, 298.15 K, machine-learned potential, ±1.8 kJ/mol):

**N=C(N)CC=O**

bond	radicals formed	bond dissociation enthalpy (kJ/mol)
C-C	[CH2]C(=N)N + formyl radical, [CH]=O	319.7
C-C	N=[C]N + [CH2]C=O	344.9
C-H	N=C(N)[CH]C=O + hydrogen atom, [H]	360.3
C-H	N=C(N)C[C]=O + hydrogen atom, [H]	374.2
N-H	[N]=C(N)CC=O + hydrogen atom, [H]	401.0
C-N	N=[C]CC=O + amino radical, [NH2]	407.5
N-H	[NH]C(=N)CC=O + hydrogen atom, [H]	424.5

**N=C(N)CO**

bond	radicals formed	bond dissociation enthalpy (kJ/mol)
C-H	N=C(N)[CH]O + hydrogen atom, [H]	353.0
C-C	N=[C]N + [CH2]O	369.6
C-O	[CH2]C(=N)N + hydroxyl radical, [OH]	372.5
C-N	N=[C]CO + amino radical, [NH2]	412.1
N-H	[N]=C(N)CO + hydrogen atom, [H]	412.7
N-H	[NH]C(=N)CO + hydrogen atom, [H]	424.9
O-H	N=C(N)C[O] + hydrogen atom, [H]	443.6

**N=C(N)C[N+](=O)[O-]**

bond	radicals formed	bond dissociation enthalpy (kJ/mol)
C-N	[CH2]C(=N)N + O=[N+][O-]	219.1
C-C	N=[C]N + [CH2][N+](=O)[O-]	368.2
C-H	N=C(N)[CH][N+](=O)[O-] + hydrogen atom, [H]	386.0
N-H	[N]=C(N)C[N+](=O)[O-] + hydrogen atom, [H]	406.2
C-N	N=[C]C[N+](=O)[O-] + amino radical, [NH2]	415.1
N-H	[NH]C(=N)C[N+](=O)[O-] + hydrogen atom, [H]	426.4